Geometry (computed, isolated molecules, Å, at the energy minimum)

**CO[N@@]1C[C@@H]1OC(F)(F)F, C4H6F3NO2**

Rotational constants (GHz): 2.420, 0.869, 0.744

16
CO[N@@]1C[C@@H]1OC(F)(F)F
C -1.4764 1.5886 0.9132
O -0.1218 1.7413 0.5227
N 0.0942 0.8689 -0.5929
C 1.5345 0.8839 -0.8873
C 0.9475 -0.2378 -0.1542
O 0.7889 -1.4408 -0.8520
C -0.1008 -2.2960 -0.3099
F -1.3259 -1.7810 -0.2254
F -0.1443 -3.3725 -1.0683
F 0.2495 -2.6628 0.9280
H -1.6333 2.3072 1.7123
H -2.1399 1.8019 0.0763
H -1.6686 0.5792 1.2812
H 1.7646 0.7665 -1.9346
H 2.1271 1.5852 -0.3193
H 1.1047 -0.3318 0.9100

**CO[N@@]1C[C@H]1OC(F)(F)F, C4H6F3NO2**

Rotational constants (GHz): 2.213, 1.004, 0.827

16
CO[N@@]1C[C@H]1OC(F)(F)F
C 1.7759 0.5110 -1.3849
O 0.9397 -0.5181 -0.8823
N -0.4075 -0.1154 -1.1123
C -1.2800 -1.2753 -0.8770
C -1.2062 -0.2136 0.1302
O -0.5721 -0.5742 1.3200
C -0.1980 0.4603 2.0973
F 0.4505 -0.0253 3.1355
F -1.2498 1.1562 2.5428
F 0.5911 1.3259 1.4621
H 2.7911 0.1736 -1.1951
H 1.5970 1.4515 -0.8655
H 1.6188 0.6457 -2.4544
H -2.1277 -1.3634 -1.5383
H -0.7561 -2.1844 -0.6180
H -1.9669 0.5454 0.2400

**CO[N@@]1C[C@@H]1c1ccc(C#N)cc1, C10H10N2O**

Rotational constants (GHz): 2.488, 0.340, 0.338

23
CO[N@@]1C[C@@H]1c1ccc(C#N)cc1
C -3.4580 -0.8110 0.9309
O -2.4308 -1.4320 1.6810
N -1.2833 -0.5815 1.5992
C -0.1462 -1.3425 2.0912
C -0.3188 -1.1607 0.6258
C 0.5006 -0.2091 -0.1531
C 0.7475 1.0819 0.3189
C 1.5288 1.9602 -0.4142
C 2.0766 1.5530 -1.6327
C 2.8889 2.4599 -2.3901
N 3.5465 3.1932 -2.9996
C 1.8323 0.2667 -2.1142
C 1.0460 -0.6038 -1.3746
H -3.6674 0.1849 1.3195
H -3.1833 -0.7398 -0.1241
H -4.3309 -1.4482 1.0388
H 0.5949 -0.7530 2.6119
H -0.3765 -2.3153 2.4995
H -0.6979 -2.0230 0.0949
H 0.3071 1.3996 1.2533
H 1.7164 2.9609 -0.0535
H 2.2543 -0.0401 -3.0599
H 0.8535 -1.6003 -1.7489